# Conformers of N#Cc1cccc(C(=O)OCCO)c1 (calculated, gas phase, atoms numbered as in the SMILES, hydrogens last, ±0.1 kcal/mol)

{"conformer": "1", "shape": "C6-C7-C8-O9 1°; C7-C8-O10-C11 -176°; C8-O10-C11-C12 -73°; O10-C11-C12-O13 94°; C11-C12-O13-H22 -45°; hydrogen bond O13-H···O9 1.94 Å", "energy_above_the_lowest_kcal_per_mol": 0.00}
{"conformer": "2", "shape": "C6-C7-C8-O9 3°; C7-C8-O10-C11 -180°; C8-O10-C11-C12 -179°; O10-C11-C12-O13 65°; C11-C12-O13-H22 -61°", "energy_above_the_lowest_kcal_per_mol": 0.27}
{"conformer": "3", "shape": "C6-C7-C8-O9 180°; C7-C8-O10-C11 -176°; C8-O10-C11-C12 -73°; O10-C11-C12-O13 94°; C11-C12-O13-H22 -46°; hydrogen bond O13-H···O9 1.94 Å", "energy_above_the_lowest_kcal_per_mol": 0.27}
{"conformer": "4", "shape": "C6-C7-C8-O9 178°; C7-C8-O10-C11 -180°; C8-O10-C11-C12 178°; O10-C11-C12-O13 -65°; C11-C12-O13-H22 58°", "energy_above_the_lowest_kcal_per_mol": 0.55}